# Tautomers (computed, isolated molecules, 298.15 K, ±0.4 kcal/mol)

tautomer A	tautomer B	ΔH (A to B) (kcal/mol)	ΔG (A to B) (kcal/mol)
CCSSC=C(O)O	CCSSCC(=O)O	-18.4	-18.4
COC(O)=CSSC	COC(=O)CSSC	-20.0	-20.3